## Geometry, computed (gas phase, Å, at the energy minimum)

46
C13H22N5O2PS3
H 2.02 -3.54 2.88
H 0.01 -2.49 -1.48
H -1.39 1.32 0.94
C -3.19 2.78 -1.65
C 0.92 -0.17 0.91
S 1.62 1.66 -1.14
H -1.58 -1.16 0.19
H -2.93 0.66 -3.59
H -3.67 -0.77 -2.82
C -0.84 1.47 0.01
H -2.97 3.40 -0.78
S 0.98 -2.92 0.88
H 1.81 -0.10 1.53
C 1.11 -1.34 -0.06
C 1.95 -2.59 2.37
P -3.28 1.01 -1.17
H -1.96 2.23 5.03
H 0.10 -0.42 1.58
C 2.56 -1.44 -0.50
H -0.94 2.52 -0.26
S 1.17 2.51 1.56
H -4.16 3.08 -2.04
C 0.24 2.04 2.97
C 2.95 -2.38 -1.67
H 2.95 -2.25 2.11
H 1.46 -1.86 3.01
H 2.82 1.41 -0.58
H 4.67 -3.02 -2.55
H 4.88 -1.92 -1.20
H -1.02 0.85 -2.05
C 0.64 1.22 0.33
O 2.15 -2.97 -2.36
H -2.43 2.96 -2.42
C 0.08 -1.45 -1.19
N 4.29 -2.44 -1.82
N 0.56 1.02 3.81
C -1.47 0.59 -1.08
N -0.86 2.68 3.36
C -3.66 0.32 -2.84
H -4.65 0.66 -3.14
N -1.17 2.00 4.45
O 3.47 -0.88 0.09
N -0.35 1.01 4.75
H 0.46 -0.92 -2.06
C -1.31 -0.91 -0.84
H -2.02 -1.44 -1.48

Structure: CS[C@@]1(C(=O)C(N)=O)CC[C@@H](P(C)C)C[C@@](S)(Sc2nn[nH]n2)C1

46
C13H22N5O2PS3
H -0.74 5.94 1.58
C -0.37 -0.00 -1.73
N -2.12 3.29 0.97
H -1.18 -0.74 -1.72
C -1.08 0.34 0.70
H 0.65 -1.05 -4.44
H 1.69 -0.28 -2.32
S -2.89 0.04 0.66
C 3.09 -0.83 2.51
H -0.94 -1.71 0.13
H -2.84 0.25 -3.23
O 3.88 -0.65 1.60
H 4.37 -0.65 4.08
C -0.63 1.01 -0.62
H 0.28 1.59 -0.44
H 0.59 -4.91 1.94
H -0.57 -0.33 -5.49
C -1.00 2.94 1.66
C -2.27 1.14 -3.49
S 1.41 -3.07 0.75
C -0.36 -0.63 -4.46
P -0.46 0.85 -3.38
N 3.42 -0.84 3.82
H -3.23 1.33 0.56
C 1.57 -1.05 2.31
S -0.56 1.33 2.16
H -0.75 -3.81 1.57
O 0.88 -1.13 3.31
H 2.69 -0.93 4.50
N -0.27 3.99 2.00
H -1.07 -1.40 -4.16
C 1.00 -0.71 -1.59
N -2.09 4.60 0.87
C 0.99 -1.28 0.93
H -0.93 -1.46 1.87
H 0.38 -3.44 2.90
C 1.71 -0.59 -0.24
C 0.28 -3.87 1.91
H -2.51 1.44 -4.51
N -1.00 4.98 1.50
H 1.86 0.46 0.03
H 2.71 -1.01 -0.33
C -0.53 -1.09 0.93
H 0.90 -1.76 -1.85
H -2.57 1.96 -2.83
H -1.40 1.72 -0.91

Structure: CS[C@@]1(C(=O)C(N)=O)CC[C@H](P(C)C)C[C@](S)(Sc2nn[nH]n2)C1

28
C10H11N5O2
C -0.38 -1.24 0.30
O 2.89 0.97 3.11
C 1.95 0.64 2.17
H 4.95 1.10 2.89
C -1.02 -1.16 -2.22
H 0.47 0.75 3.72
N 0.43 -2.68 -1.59
C -0.35 -1.63 -1.14
C 0.56 0.62 2.65
H -3.01 -0.46 -2.16
H -2.03 0.20 -3.46
H -1.85 1.88 0.46
C -0.47 0.27 0.53
N 3.85 0.56 1.16
O -0.66 -1.88 -3.29
H 0.41 0.74 0.08
H -1.22 -1.72 0.81
H 0.54 -1.62 0.76
C 4.03 0.89 2.39
N -0.51 0.46 1.98
H -2.61 0.32 0.25
C -1.73 1.16 -1.54
H -0.76 1.58 -1.84
C -1.74 0.91 -0.04
N 0.28 -2.85 -2.82
C -2.01 -0.07 -2.40
N 2.47 0.39 1.01
H -2.48 1.90 -1.78

Structure: C(=N/[C@@H]1CCCc2onnc2C1)/c1nnco1

15
C5H5N3O2
H -1.47 2.04 -0.08
H 0.17 -0.72 1.81
H 0.17 -0.51 -3.07
H 1.33 -2.42 -1.96
O -1.11 3.19 1.83
C 0.85 -1.66 -1.37
C 0.85 -1.71 0.02
N -1.12 1.38 0.60
O 0.04 1.48 2.51
C 0.21 -0.71 0.74
C 0.21 -0.59 -1.99
N -0.68 2.06 1.72
N -0.39 0.39 -1.31
H 1.32 -2.53 0.54
C -0.38 0.32 0.01

Structure: O=[N+]([O-])Nc1ccccn1 (2-nitroaminopyridine)

40
C11H16BClN6O4S
N -2.95 -0.06 -1.27
H -1.21 3.25 0.45
H -0.01 2.43 2.18
H 3.41 0.02 -0.95
H 1.46 2.29 1.20
C -0.78 2.59 -0.31
C -0.40 -1.44 1.22
H 1.37 0.78 -0.75
S -0.40 0.15 -2.07
H -2.54 -2.55 2.51
N 1.20 -2.82 1.10
C -2.09 -2.08 -1.42
C -1.85 -0.69 -1.58
C -2.32 -1.50 2.70
H 2.45 -0.76 -2.19
H -3.26 -0.97 2.84
N 0.02 -2.61 1.70
O 1.51 3.03 -1.36
H -1.67 0.07 1.43
H 0.29 5.06 -2.33
N -1.63 -0.93 1.57
Cl -1.01 -3.36 -1.70
N -0.30 1.39 0.39
B 0.21 3.44 -1.20
C 0.53 -0.88 0.31
C 0.55 1.77 1.52
O -0.31 4.56 -1.78
C 1.56 -1.83 0.26
O -3.86 -1.02 -0.93
H 4.15 -1.24 -1.95
C 0.40 0.40 -0.43
H 0.84 0.88 2.08
N -3.31 -2.28 -1.03
C 3.24 -0.92 -1.46
H -1.63 2.31 -0.94
C 2.82 -1.98 -0.48
O 3.50 -2.98 -0.28
H -1.74 -1.45 3.63
H 1.73 -3.65 1.27
H 2.05 3.61 -1.92

Structure: CNc1n[nH]c(C(C)=O)c1[C@@H](Sc1nonc1Cl)N(C)CB(O)O

31
C11H16N2O2
C 0.64 -0.44 3.86
C 0.62 0.49 -0.97
H 0.79 1.95 -3.91
C 0.57 1.25 2.15
C 0.61 -1.19 2.53
C -0.04 0.88 3.51
H -0.89 -1.69 -2.09
C -0.00 0.70 -2.24
C 0.86 1.53 -2.92
O -1.20 0.26 -2.69
H 1.48 1.83 2.28
C -2.68 -1.49 -3.28
H 1.68 -0.26 4.16
C 0.14 -0.28 0.20
H -3.31 -1.29 -2.42
N 1.78 1.16 -0.91
O -0.87 -0.96 0.11
H -2.75 -2.55 -3.52
C 0.92 -0.12 1.48
H 2.70 2.33 -2.26
H 0.15 -0.98 4.66
H -0.59 -1.35 -3.81
N 1.89 1.77 -2.08
H -0.11 1.84 1.54
H 0.11 1.66 4.26
C -1.25 -1.14 -2.96
H -3.04 -0.91 -4.12
H 1.31 -2.02 2.48
H 1.98 -0.11 1.22
H -0.39 -1.58 2.35
H -1.11 0.71 3.40

Structure: CCOc1c[nH]nc1C(=O)C1CCCC1